## Computed conformers (gas phase, atoms numbered as in the SMILES, hydrogens last, ±0.4 kJ/mol)

### O=C(O)N(F)c1ccccc1

conformer: shape, ΔE (kJ/mol)
1: O1-C2-O3-H12 -1°; O1-C2-N4-F5 -168°; C2-N4-C6-C7 58°, 0.0
2: O1-C2-O3-H12 -178°; O1-C2-N4-F5 167°; C2-N4-C6-C7 111°, 3.3
3: O1-C2-O3-H12 0°; O1-C2-N4-F5 0°; C2-N4-C6-C7 180°, 14.3

### C[P@@](CC(F)F)c1cccnc1OC(F)(F)F

1: C1-P2-C3-C4 71°; P2-C3-C4-F5 -62°; C1-P2-C7-C8 14°; N11-C12-O13-C14 6°; C12-O13-C14-F15 59°, 0.0
2: C1-P2-C3-C4 -93°; P2-C3-C4-F5 63°; C1-P2-C7-C8 125°; N11-C12-O13-C14 -4°; C12-O13-C14-F15 -178°, 1.9
3: C1-P2-C3-C4 -175°; P2-C3-C4-F5 -66°; C1-P2-C7-C8 129°; N11-C12-O13-C14 2°; C12-O13-C14-F15 61°, 2.3
4: C1-P2-C3-C4 177°; P2-C3-C4-F5 56°; C1-P2-C7-C8 128°; N11-C12-O13-C14 -4°; C12-O13-C14-F15 64°, 5.8
5: C1-P2-C3-C4 47°; P2-C3-C4-F5 52°; C1-P2-C7-C8 14°; N11-C12-O13-C14 7°; C12-O13-C14-F15 59°, 5.9

### O[C@@H]([C@@H]1CCOC1)[C@@H]1CC[C@@H]2CCCCC[C@@H]2C1

1: H19-O1-C2-C3 180°; O1-C2-C3-C4 -58°; O1-C2-C8-C9 -72°; C2 on C8 equatorial; C12 on C11 axial; C16 on C17 equatorial, 0.0
2: H19-O1-C2-C3 60°; O1-C2-C3-C4 -46°; O1-C2-C8-C9 -175°; C2 on C8 equatorial; C12 on C11 axial; C16 on C17 equatorial, 0.1
3: H19-O1-C2-C3 -74°; O1-C2-C3-C4 64°; O1-C2-C8-C9 -179°; C2 on C8 equatorial; C12 on C11 axial; C16 on C17 equatorial, 0.5
4: H19-O1-C2-C3 -66°; O1-C2-C3-C4 -56°; O1-C2-C8-C9 -78°; C2 on C8 equatorial; C12 on C11 axial; C16 on C17 equatorial, 3.1
5: H19-O1-C2-C3 59°; O1-C2-C3-C4 40°; O1-C2-C8-C9 -67°; C2 on C8 equatorial; C12 on C11 axial; C16 on C17 equatorial, 5.9